## Calculated vibrations (gas phase, harmonic)

### O[SiH2]CCCl, C2H7ClOSi

Harmonic vibrations (cm^-1): 62, 119, 196, 233, 350, 355, 590, 642, 698, 741, 756, 864, 934, 940, 957, 984, 1027, 1138, 1186, 1310, 1329, 1441, 1502, 2223, 2278, 3022, 3081, 3092, 3151, 3876
Zero-point energy: 55.9 kcal/mol
Entropy at 298.15 K (vibrations below 60 cm^-1 counted as 60): 351.1 J/(mol K)
Rotational constants (GHz): 4.801, 1.981, 1.516

### CC[C@@H]1C=C[C@H](SC)C=C1, C9H14S

Harmonic vibrations (cm^-1): 52, 90, 95, 143, 154, 207, 241, 248, 281, 332, 376, 485, 518, 570, 580, 683, 739, 749, 766, 814, 868, 915, 939, 976, 984, 993, 997, 1001, 1008, 1073, 1084, 1123, 1140, 1185, 1213, 1228, 1276, 1314, 1347, 1350, 1359, 1387, 1416, 1419, 1443, 1468, 1491, 1496, 1507, 1516, 1678, 1723, 2978, 3032, 3037, 3040, 3042, 3074, 3111, 3119, 3132, 3146, 3149, 3160, 3179, 3182
Zero-point energy: 130.7 kcal/mol
Entropy at 298.15 K (vibrations below 60 cm^-1 counted as 60): 430.5 J/(mol K)
Rotational constants (GHz): 2.011, 0.724, 0.681